Bond dissociation enthalpy by substituent (calculated, gas phase, 298.15 K, machine-learned potential, ±0.02 eV)

substituent: molecule | product | bond dissociation enthalpy (eV)
dimethylamino: CC(=O)OC(CN(C)C)c1ccccc1 | CC(=O)O[CH]c1ccccc1 + [CH2]N(C)C | 3.006
methylthio: CSCC(OC(C)=O)c1ccccc1 | [CH2]SC + CC(=O)O[CH]c1ccccc1 | 3.057
mercapto: CC(=O)OC(CS)c1ccccc1 | CC(=O)O[CH]c1ccccc1 + [CH2]S | 3.105
methoxy: COCC(OC(C)=O)c1ccccc1 | [CH2]OC + CC(=O)O[CH]c1ccccc1 | 3.201
bromo: CC(=O)OC(CBr)c1ccccc1 | CC(=O)O[CH]c1ccccc1 + [CH2]Br | 3.332
H: CC(=O)OC(C)c1ccccc1 | CC(=O)O[CH]c1ccccc1 + [CH3] | 3.376
methylsulfonyl: CC(=O)OC(CS(C)(=O)=O)c1ccccc1 | CC(=O)O[CH]c1ccccc1 + [CH2]S(C)(=O)=O | 3.483

vinyl: C=CCOCC#N | C=C[CH]OCC#N + [H] | 3.612
formyl: N#CCOCC=O | N#CCO[CH]C=O + [H] | 3.686
ethynyl: C#CCOCC#N | C#C[CH]OCC#N + [H] | 3.744
phenyl: N#CCOCc1ccccc1 | N#CCO[CH]c1ccccc1 + [H] | 3.753
acetyl: CC(=O)COCC#N | CC(=O)[CH]OCC#N + [H] | 3.781
cyano: N#CCOCC#N | N#C[CH]OCC#N + [H] | 3.895
carboxy: N#CCOCC(=O)O | N#CCO[CH]C(=O)O + [H] | 3.919
methoxycarbonyl: COC(=O)COCC#N | COC(=O)[CH]OCC#N + [H] | 3.931
carbamoyl: N#CCOCC(N)=O | N#CCO[CH]C(N)=O + [H] | 3.969
dimethylamino: CN(C)COCC#N | CN(C)[CH]OCC#N + [H] | 4.106
chloromethyl: N#CCOCCCl | N#CCO[CH]CCl + [H] | 4.110
mercapto: N#CCOCS | N#CCO[CH]S + [H] | 4.130
methylthio: CSCOCC#N | CS[CH]OCC#N + [H] | 4.133
amino: N#CCOCN | N#CCO[CH]N + [H] | 4.146
cyclopropyl: N#CCOCC1CC1 | N#CCO[CH]C1CC1 + [H] | 4.156
methyl: CCOCC#N | C[CH]OCC#N + [H] | 4.181
nitro: N#CCOC[N+](=O)[O-] | N#CCO[CH][N+](=O)[O-] + [H] | 4.183
ethyl: CCCOCC#N | CC[CH]OCC#N + [H] | 4.195
isopropyl: CC(C)COCC#N | CC(C)[CH]OCC#N + [H] | 4.203
aminomethyl: N#CCOCCN | N#CCO[CH]CN + [H] | 4.210
benzyl: N#CCOCCc1ccccc1 | N#CCO[CH]Cc1ccccc1 + [H] | 4.210
tert-butyl: CC(C)(C)COCC#N | CC(C)(C)[CH]OCC#N + [H] | 4.237
hydroxymethyl: N#CCOCCO | N#CCO[CH]CO + [H] | 4.244
chloro: N#CCOCCl | N#CCO[CH]Cl + [H] | 4.246
methoxy: COCOCC#N | CO[CH]OCC#N + [H] | 4.250
H: COCC#N | [CH2]OCC#N + [H] | 4.251
hydroxy: N#CCOCO | N#CCO[CH]O + [H] | 4.259
bromo: N#CCOCBr | N#CCO[CH]Br + [H] | 4.268
trifluoromethyl: N#CCOCC(F)(F)F | N#CCO[CH]C(F)(F)F + [H] | 4.270
acetamido: CC(=O)NCOCC#N | CC(=O)N[CH]OCC#N + [H] | 4.272
methylsulfonyl: CS(=O)(=O)COCC#N | CS(=O)(=O)[CH]OCC#N + [H] | 4.302
acetoxy: CC(=O)OCOCC#N | CC(=O)O[CH]OCC#N + [H] | 4.356
fluoro: N#CCOCF | N#CCO[CH]F + [H] | 4.367

methyl: C=CCCc1cccc(C)c1 | C=CC[CH]c1cccc(C)c1 + [H] | 3.815
amino: C=CCCc1cccc(N)c1 | C=CC[CH]c1cccc(N)c1 + [H] | 3.818
methoxy: C=CCCc1cccc(OC)c1 | C=CC[CH]c1cccc(OC)c1 + [H] | 3.818
chloro: C=CCCc1cccc(Cl)c1 | C=CC[CH]c1cccc(Cl)c1 + [H] | 3.819
H: C=CCCc1ccccc1 | C=CC[CH]c1ccccc1 + [H] | 3.820
2-oxopropyl: C=CCCc1cccc(CC(C)=O)c1 | C=CC[CH]c1cccc(CC(C)=O)c1 + [H] | 3.820
acetamido: C=CCCc1cccc(NC(C)=O)c1 | C=CC[CH]c1cccc(NC(C)=O)c1 + [H] | 3.825
oxiranyl: C=CCCc1cccc(C2CO2)c1 | C=CC[CH]c1cccc(C2CO2)c1 + [H] | 3.826
ethynyl: C#Cc1cccc(CCC=C)c1 | C#Cc1cccc([CH]CC=C)c1 + [H] | 3.826
hydroxymethyl: C=CCCc1cccc(CO)c1 | C=CC[CH]c1cccc(CO)c1 + [H] | 3.827
methylsulfonyl: C=CCCc1cccc(S(C)(=O)=O)c1 | C=CC[CH]c1cccc(S(C)(=O)=O)c1 + [H] | 3.832
acetyl: C=CCCc1cccc(C(C)=O)c1 | C=CC[CH]c1cccc(C(C)=O)c1 + [H] | 3.834
nitro: C=CCCc1cccc([N+](=O)[O-])c1 | C=CC[CH]c1cccc([N+](=O)[O-])c1 + [H] | 3.834
trifluoromethyl: C=CCCc1cccc(C(F)(F)F)c1 | C=CC[CH]c1cccc(C(F)(F)F)c1 + [H] | 3.835
formyl: C=CCCc1cccc(C=O)c1 | C=CC[CH]c1cccc(C=O)c1 + [H] | 3.835
dimethylamino: C=CCCc1cccc(N(C)C)c1 | C=CC[CH]c1cccc(N(C)C)c1 + [H] | 3.855
cyclopropyl: C=CCCc1cccc(C2CC2)c1 | C=CC[CH]c1cccc(C2CC2)c1 + [H] | 3.867
methylthio: C=CCCc1cccc(SC)c1 | C=CC[CH]c1cccc(SC)c1 + [H] | 3.876